Distorted molecules, calculated positions (Å) and forces (eV/Å, ±0.009). Atoms in the order of the SMILES, hydrogens last

## O=CN(CCCl)COc1ccccc1

Energy above the relaxed shape: 0.383 eV

26
positions, forces
O 0.562 -0.059 2.695 0.006 -0.004 0.001
C 0.060 -0.591 1.727 0.004 0.009 0.013
N 0.768 -1.031 0.651 0.032 -0.002 0.001
C 2.194 -0.770 0.610 -0.009 -0.004 0.028
C 2.987 -1.737 1.464 -0.009 -0.012 -0.005
Cl 2.822 -3.411 0.856 0.005 0.007 0.006
C 0.112 -1.540 -0.514 -0.044 -0.012 -0.016
O 0.039 -0.588 -1.567 0.008 0.006 0.002
C -0.815 0.462 -1.292 0.005 -0.005 -0.008
C -0.311 1.636 -0.748 0.033 0.052 0.023
C -1.175 2.694 -0.484 0.036 -0.143 -0.049
C -2.532 2.576 -0.763 4.028 -4.966 -1.252
C -3.026 1.398 -1.315 0.107 -0.076 -0.009
C -2.169 0.335 -1.580 -0.047 0.013 -0.003
H -1.019 -0.777 1.635 -0.013 0.000 -0.004
H 2.517 -0.816 -0.427 0.007 -0.003 -0.020
H 2.376 0.236 0.992 0.004 0.014 0.009
H 2.629 -1.730 2.489 0.002 -0.001 -0.016
H 4.045 -1.493 1.437 -0.008 0.001 0.004
H 0.673 -2.375 -0.921 0.003 -0.001 0.000
H -0.890 -1.864 -0.227 0.013 0.004 -0.001
H 0.748 1.713 -0.541 -0.021 -0.006 -0.004
H -0.787 3.607 -0.057 0.004 0.023 0.008
H -3.120 3.300 -0.582 -4.157 5.116 1.284
H -4.079 1.308 -1.544 0.010 0.003 0.006
H -2.533 -0.582 -2.022 0.002 -0.011 0.006

## FC(F)CC[C@@H](Br)c1cccs1

Energy above the relaxed shape: 8.065 eV

21
positions, forces
F -1.714 2.342 2.816 -1.074 -2.543 -0.581
C -2.231 1.294 1.940 4.326 5.586 -5.878
F -3.176 0.592 2.442 -0.674 -0.529 0.831
C -1.000 0.510 1.272 -0.407 -2.538 3.480
C -1.492 -0.576 0.242 0.149 3.899 -1.174
C -0.344 -1.276 -0.189 6.051 -4.217 -1.411
Br -0.728 -2.848 -1.387 -0.879 0.014 -0.698
C 0.931 -0.658 -0.911 -17.221 -0.450 -0.247
C 2.070 -0.693 -0.638 16.569 -0.788 4.444
C 2.950 0.272 -1.512 -4.400 -5.006 5.126
C 1.995 0.780 -2.197 14.487 8.998 -8.751
S 0.590 0.477 -2.084 -13.637 -1.461 -0.817
H -2.457 2.060 0.913 -0.857 -2.218 3.005
H -0.576 -0.123 2.283 -0.395 1.660 -2.902
H -0.204 1.091 0.700 -1.227 -0.110 1.540
H -2.130 -1.321 0.643 -1.434 -0.037 0.046
H -1.699 -0.022 -0.761 -1.347 -0.727 1.844
H 0.085 -2.029 0.483 -0.029 1.147 0.945
H 2.503 -1.305 0.196 -0.343 0.601 -0.951
H 3.897 0.072 -1.355 4.775 0.364 -0.348
H 2.537 1.496 -3.143 -2.432 -1.641 2.496

## O=[N+]([O-])COC(F)(F)F

Energy above the relaxed shape: 0.858 eV

11
positions, forces
O -1.184 1.442 -1.048 0.022 -0.009 0.068
N -0.084 1.582 -0.563 -0.052 0.007 -0.072
O 0.739 2.441 -0.834 0.006 -0.054 0.054
C 0.367 0.640 0.533 0.193 0.241 -0.114
O -0.554 -0.378 0.741 0.123 -0.526 -1.049
C -0.323 -1.521 0.048 0.275 0.263 -1.930
F -0.040 -1.241 -1.498 -0.776 -0.862 4.784
F -1.380 -2.287 0.170 0.704 0.504 -0.749
F 0.739 -2.170 0.527 -0.446 0.479 -1.020
H 1.352 0.292 0.237 -0.032 -0.027 -0.005
H 0.416 1.246 1.429 -0.017 -0.014 0.033

## OB(O)C[C@@H](O)B(O)O

Energy above the relaxed shape: 0.478 eV

17
positions, forces
O -1.773 0.559 1.011 0.016 -0.082 0.035
B -1.041 -0.579 1.154 -0.091 0.060 0.027
O -1.084 -1.250 2.338 0.031 -0.020 -0.031
C -0.148 -1.162 -0.016 -0.146 -0.225 -0.062
C 0.398 -0.105 -0.980 -0.682 -1.326 -0.370
O -0.681 0.659 -1.573 0.258 0.084 0.214
B 1.396 0.830 -0.285 -1.305 6.148 -2.137
O 2.373 0.608 0.547 1.141 -1.288 1.166
O 1.274 2.272 -0.627 0.306 -2.932 0.743
H -1.671 0.918 0.123 0.014 0.052 -0.032
H -1.674 -0.823 2.963 -0.007 0.012 0.008
H 0.674 -1.747 0.405 0.008 -0.008 -0.003
H -0.746 -1.888 -0.579 -0.014 -0.024 0.039
H 0.948 -0.600 -1.789 -0.039 -0.060 -0.045
H -1.155 0.096 -2.189 0.065 -0.058 0.027
H 2.383 -0.325 0.761 0.410 -0.180 0.376
H 0.540 2.406 -1.232 0.031 -0.152 0.044

## NC(=S)Nc1ccc(C(F)(F)F)cc1

Energy above the relaxed shape: 6.974 eV

21
positions, forces
N -2.485 -1.896 -0.044 -5.373 -1.957 -0.743
C -2.740 -1.361 -1.164 0.827 7.234 -5.609
S -4.011 -1.310 -2.286 1.001 -1.124 1.505
N -1.723 -0.150 -1.500 0.156 -5.445 12.084
C -0.499 0.059 -0.663 -1.889 -0.251 -7.512
C 0.667 0.293 -1.459 -3.952 -0.027 7.775
C 1.679 0.744 -0.629 2.706 -0.084 -6.601
C 1.943 0.703 0.618 -11.269 -1.089 5.148
C 2.854 1.182 1.508 4.202 2.756 -0.640
F 2.790 2.511 1.771 -0.082 -0.664 0.155
F 2.863 0.570 2.675 1.028 -0.191 -0.292
F 4.013 1.069 0.670 0.305 -0.102 2.452
C 0.400 0.623 1.353 6.265 -1.166 5.060
C -0.631 0.197 0.676 -3.728 -1.278 1.937
H -1.638 -1.829 0.281 5.428 -0.146 2.585
H -3.124 -2.633 0.092 -0.210 -1.244 1.192
H -1.866 0.018 -2.353 -0.388 2.028 -8.563
H 0.467 0.094 -2.411 0.688 -0.121 -4.014
H 2.459 1.027 -1.239 2.413 0.701 -1.131
H 0.383 0.500 2.611 0.048 0.801 -3.701
H -1.606 -0.156 1.214 1.822 1.370 -1.086

## NCCOC(=O)C[C@@H]1CO1

Energy above the relaxed shape: 0.547 eV

21
positions, forces
N 0.925 -2.057 -0.310 1.636 0.629 10.074
C -0.221 -2.475 0.560 0.313 0.019 -1.450
C -1.474 -1.647 0.334 -0.005 -0.074 0.073
O -1.234 -0.287 0.743 0.005 -0.005 0.009
C -0.988 0.605 -0.223 0.002 -0.013 -0.066
O -1.042 0.375 -1.407 -0.009 0.016 0.037
C -0.614 1.944 0.359 0.005 -0.008 0.044
C 0.868 2.201 0.222 -0.021 0.031 0.009
C 1.657 1.765 -0.926 0.006 -0.006 0.003
O 1.724 1.063 0.330 0.018 -0.010 0.017
H 0.733 -2.013 -1.179 -1.944 0.594 -7.391
H 1.245 -1.137 0.092 -0.272 -1.298 -1.209
H -0.463 -3.511 0.314 -0.079 -0.026 0.069
H 0.030 -2.451 1.621 0.377 0.140 -0.212
H -2.295 -2.000 0.955 -0.029 0.017 0.024
H -1.773 -1.654 -0.712 0.004 -0.004 0.014
H -1.162 2.718 -0.175 -0.006 0.011 -0.009
H -0.890 1.972 1.411 0.007 0.003 -0.022
H 1.222 3.065 0.773 0.000 -0.007 -0.002
H 2.556 2.310 -1.180 -0.005 -0.004 0.001
H 1.170 1.219 -1.721 -0.003 -0.006 -0.013